Calculated bond strengths (isolated molecules, 298.15 K, from a machine-learned potential, ±0.5 kcal/mol):

**C=CC1=CC(=O)C=CC1=O**

{"bond": "C-C", "radicals_formed": "[CH]=C (vinyl radical) + O=C1[C]=CC(=O)C=C1", "bond_dissociation_enthalpy_kcal_per_mol": 116.6}
{"bond": "C-H", "radicals_formed": "C=CC1=[C]C(=O)C=CC1=O + [H] (hydrogen atom)", "bond_dissociation_enthalpy_kcal_per_mol": 113.3}
{"bond": "C-H", "radicals_formed": "C=CC1=CC(=O)[C]=CC1=O + [H] (hydrogen atom)", "bond_dissociation_enthalpy_kcal_per_mol": 113.2}
{"bond": "C-H", "radicals_formed": "C=CC1=CC(=O)C=[C]C1=O + [H] (hydrogen atom)", "bond_dissociation_enthalpy_kcal_per_mol": 113.0}
{"bond": "C-H", "radicals_formed": "[CH]=CC1=CC(=O)C=CC1=O + [H] (hydrogen atom)", "bond_dissociation_enthalpy_kcal_per_mol": 111.0}
{"bond": "C-H", "radicals_formed": "C=[C]C1=CC(=O)C=CC1=O + [H] (hydrogen atom)", "bond_dissociation_enthalpy_kcal_per_mol": 97.4}

**CSc1ccc(CO)cc1**

{"bond": "C-H", "radicals_formed": "CSc1c[c]c(CO)cc1 + [H] (hydrogen atom)", "bond_dissociation_enthalpy_kcal_per_mol": 112.6}
{"bond": "C-H", "radicals_formed": "CSc1[c]cc(CO)cc1 + [H] (hydrogen atom)", "bond_dissociation_enthalpy_kcal_per_mol": 112.0}
{"bond": "O-H", "radicals_formed": "CSc1ccc(C[O])cc1 + [H] (hydrogen atom)", "bond_dissociation_enthalpy_kcal_per_mol": 105.1}
{"bond": "C-C", "radicals_formed": "CSc1cc[c]cc1 + [CH2]O", "bond_dissociation_enthalpy_kcal_per_mol": 99.8}
{"bond": "C-H", "radicals_formed": "[CH2]Sc1ccc(CO)cc1 + [H] (hydrogen atom)", "bond_dissociation_enthalpy_kcal_per_mol": 93.9}
{"bond": "C-S", "radicals_formed": "C[S] + OCc1cc[c]cc1", "bond_dissociation_enthalpy_kcal_per_mol": 86.4}
{"bond": "C-H", "radicals_formed": "CSc1ccc([CH]O)cc1 + [H] (hydrogen atom)", "bond_dissociation_enthalpy_kcal_per_mol": 83.0}
{"bond": "C-O", "radicals_formed": "[CH2]c1ccc(SC)cc1 + [OH] (hydroxyl radical)", "bond_dissociation_enthalpy_kcal_per_mol": 80.4}
{"bond": "C-S", "radicals_formed": "[CH3] (methyl radical) + OCc1ccc([S])cc1", "bond_dissociation_enthalpy_kcal_per_mol": 67.0}